# Electron affinities of radicals, computed (gas phase, 298.15 K, from a machine-learned potential, ±0.5 kcal/mol)

| radical | anion | electron affinity (kcal/mol) |
| --- | --- | --- |
| c1nc2c(o1)C[N]CC2 | c1nc2c(o1)C[N-]CC2 | 28.0 |
| NC(=O)[C](Cl)CCO | NC(=O)[C-](Cl)CCO | 47.6 |
| C=Cc1cnc([NH])cn1 | C=Cc1cnc([NH-])cn1 | 55.4 |
| [O]CC(O)CCF | [O-]CC(O)CCF | 58.6 |
| NCCB[S] | NCCB[S-] | 61.7 |
| [O]OC=CC=O | O=CC=CO[O-] | 62.2 |
| [O]C(CO)CCF | [O-]C(CO)CCF | 63.0 |
| [C]#CCc1cnco1 | [C-]#CCc1cnco1 | 75.7 |
| N#C[CH]C(=S)CCO | N#C[CH-]C(=S)CCO | 78.4 |
| [NH]C(=O)C(Cl)CCO | [NH-]C(=O)C(Cl)CCO | 83.0 |